Proton affinities of ClCc1ccn[nH]1 (computed, isolated molecules, 298.15 K, ±0.019 eV)

ion formed	atom	proton affinity (eV)
ClCc1cc[nH+][nH]1	N	9.329